House of single atoms of K, K16, computed

Start (Å):
K -6.95 -0.02 0.04
K -3.73 -0.09 0.07
K -0.48 0.00 -0.04
K 2.78 0.02 0.00
K 5.95 -0.07 0.02
K 6.97 2.35 0.04
K 6.83 5.69 -0.02
K 6.87 8.82 0.03
K 4.81 11.25 0.04
K 2.59 13.55 0.03
K 0.40 15.72 -0.02
K -1.98 14.20 0.01
K -4.30 11.86 0.04
K -6.61 9.53 -0.08
K -7.04 6.43 -0.11
K -7.00 3.19 0.10

Relaxed: K16
Energy released: 236 kcal/mol, ±2%


Snake of single atoms of Ca and F, Ca6F6

Start (Å):
F (-0.06, -0.05, -0.03); Ca (1.37, 2.12, 0.03); F (3.28, 3.22, 0.03); Ca (5.09, 1.73, 0.01); F (6.42, -0.38, 0.13); Ca (7.92, -2.36, -0.03); F (9.96, -3.31, 0.06); Ca (11.66, -1.47, 0.10); F (13.03, 0.80, -0.09); Ca (14.39, 2.73, -0.03); F (16.59, 3.11, -0.06); Ca (18.04, 1.13, 0.03)

Relaxed: Ca6F6
Energy released: 583 kJ/mol, ±2%

Relaxed positions (Å):
F 4.12 3.04 -0.96
Ca 5.21 2.16 0.46
F 5.18 2.23 2.63
Ca 6.69 0.86 3.23
F 8.33 -0.42 2.86
Ca 8.54 -0.60 0.72
F 8.70 -2.52 -0.24
Ca 10.46 -2.48 -1.43
F 12.16 -1.46 -2.20
Ca 12.11 0.50 -1.32
F 12.37 2.38 -2.30
Ca 13.82 3.58 -1.31


Spring of single atoms of B and N, B12N12

Start (Å):
B (2.02, 1.55, 0.40); N (0.61, 2.35, 0.64); B (-0.95, 2.32, 1.01); N (-2.00, 1.33, 1.37); B (-2.37, -0.23, 1.65); N (-1.76, -1.68, 2.01); B (-0.43, -2.33, 2.32); N (1.05, -2.22, 2.71); B (2.23, -1.22, 2.95); N (2.38, 0.39, 3.34); B (1.67, 1.74, 3.67); N (0.26, 2.51, 3.90); B (-1.23, 2.08, 4.09); N (-2.19, 0.86, 4.57); B (-2.33, -0.79, 4.99); N (-1.37, -1.94, 5.26); B (-0.06, -2.51, 5.54); N (1.54, -1.96, 5.80); B (2.29, -0.84, 6.30); N (2.23, 0.85, 6.57); B (1.34, 2.08, 7.01); N (-0.12, 2.36, 7.34); B (-1.62, 1.79, 7.57); N (-2.41, 0.51, 7.96)

Relaxed: B12N12
Energy released: 4502 kJ/mol, ±2%